# Conformers, computed (isolated molecules, atoms numbered as in the SMILES, hydrogens last, ±0.004 eV)

## CO[C@@H](C[C@@H](N)O)C(=O)N[C@@H]1SCO[C@@H]1C(C)(C)C

conformer: shape | energy above the lowest (eV)
- 1: C1-O2-C3-C4 85°; O2-C3-C4-C5 80°; C3-C4-C5-N6 -29°; C4-C5-N6-H27 -173°; C4-C5-O7-H29 -51°; hydrogen bond O7-H···O9 1.90 Å | 0.000
- 2: C1-O2-C3-C4 174°; O2-C3-C4-C5 175°; C3-C4-C5-N6 53°; C4-C5-N6-H27 62°; C4-C5-O7-H29 62°; hydrogen bond N10-H···N6 2.23 Å | 0.030
- 3: C1-O2-C3-C4 144°; O2-C3-C4-C5 -87°; C3-C4-C5-N6 51°; C4-C5-N6-H27 173°; C4-C5-O7-H29 62° | 0.033
- 4: C1-O2-C3-C4 176°; O2-C3-C4-C5 -139°; C3-C4-C5-N6 179°; C4-C5-N6-H27 56°; C4-C5-O7-H29 -62°; hydrogen bond N10-H···O7 2.10 Å | 0.076
- 5: C1-O2-C3-C4 173°; O2-C3-C4-C5 63°; C3-C4-C5-N6 173°; C4-C5-N6-H27 68°; C4-C5-O7-H29 46°; hydrogen bond O7-H···O2 1.98 Å | 0.084

## CO[C@@H](C[C@@H](N)O)C(=O)N[C@@H]1SCO[C@H]1C(C)(C)C

- 1: C1-O2-C3-C4 156°; O2-C3-C4-C5 -67°; C3-C4-C5-N6 177°; C4-C5-N6-H27 56°; C4-C5-O7-H29 -60° | 0.000
- 2: C1-O2-C3-C4 151°; O2-C3-C4-C5 -85°; C3-C4-C5-N6 46°; C4-C5-N6-H27 171°; C4-C5-O7-H29 -59° | 0.061
- 3: C1-O2-C3-C4 67°; O2-C3-C4-C5 55°; C3-C4-C5-N6 157°; C4-C5-N6-H27 45°; C4-C5-O7-H29 -168° | 0.079
- 4: C1-O2-C3-C4 155°; O2-C3-C4-C5 -60°; C3-C4-C5-N6 -49°; C4-C5-N6-H27 -64°; C4-C5-O7-H29 -47°; hydrogen bond O7-H···O2 1.98 Å | 0.113
- 5: C1-O2-C3-C4 81°; O2-C3-C4-C5 -134°; C3-C4-C5-N6 -59°; C4-C5-N6-H27 1°; C4-C5-O7-H29 -139°; hydrogen bond N6-H···O9 2.01 Å | 0.134